Conformers of C[C@@H]1CC[C@](F)(CCCc2nnco2)[C@H]1CN (computed, gas phase, atoms numbered as in the SMILES, hydrogens last, machine-learned potential, ±0.004 eV)

{"conformer": "1", "shape": "C4-C5-C7-C8 59°; C5-C7-C8-C9 174°; C7-C8-C9-C10 60°; C8-C9-C10-N11 -112°; C5-C15-C16-N17 -174°", "energy_above_the_lowest_ev": 0.000}
{"conformer": "2", "shape": "C4-C5-C7-C8 59°; C5-C7-C8-C9 173°; C7-C8-C9-C10 -62°; C8-C9-C10-N11 115°; C5-C15-C16-N17 -175°", "energy_above_the_lowest_ev": 0.002}
{"conformer": "3", "shape": "C4-C5-C7-C8 56°; C5-C7-C8-C9 177°; C7-C8-C9-C10 -60°; C8-C9-C10-N11 122°; C5-C15-C16-N17 -76°", "energy_above_the_lowest_ev": 0.016}
{"conformer": "4", "shape": "C4-C5-C7-C8 55°; C5-C7-C8-C9 175°; C7-C8-C9-C10 179°; C8-C9-C10-N11 -115°; C5-C15-C16-N17 -79°", "energy_above_the_lowest_ev": 0.016}
{"conformer": "5", "shape": "C4-C5-C7-C8 58°; C5-C7-C8-C9 174°; C7-C8-C9-C10 179°; C8-C9-C10-N11 -115°; C5-C15-C16-N17 -174°", "energy_above_the_lowest_ev": 0.026}